Bond strengths (calculated, gas phase, 298.15 K, ±2 kJ/mol):

CON1CC(C(C)(C)C)CC1=O:

bond	radicals formed	bond dissociation enthalpy (kJ/mol)
C-O	[CH3] + CC(C)(C)C1CC(=O)N([O])C1	239
N-O	C[O] + CC(C)(C)C1C[N]C(=O)C1	251
C-C	CON1C[CH]CC1=O + C[C](C)C	355
C-C	CON1CC([C](C)C)CC1=O + [CH3]	364
C-H	CON1[CH]C(C(C)(C)C)CC1=O + [H]	390
C-H	CON1CC(C(C)(C)C)[CH]C1=O + [H]	394
C-H	CON1C[C](C(C)(C)C)CC1=O + [H]	404
C-H	[CH2]ON1CC(C(C)(C)C)CC1=O + [H]	413
C-H	[CH2]C(C)(C)C1CC(=O)N(OC)C1 + [H]	426

CON1CC(C(N)=O)CC1=O:

bond	radicals formed	bond dissociation enthalpy (kJ/mol)
C-O	[CH3] + NC(=O)C1CC(=O)N([O])C1	240
N-O	C[O] + NC(=O)C1C[N]C(=O)C1	247
C-C	CON1C[CH]CC1=O + N[C]=O	356
C-H	CON1C[C](C(N)=O)CC1=O + [H]	384
C-H	CON1[CH]C(C(N)=O)CC1=O + [H]	392
C-H	CON1CC(C(N)=O)[CH]C1=O + [H]	396
C-H	[CH2]ON1CC(C(N)=O)CC1=O + [H]	413
C-N	CON1CC([C]=O)CC1=O + [NH2]	416
N-H	CON1CC(C([NH])=O)CC1=O + [H]	471

CON1CC(C2CC2)CC1=O:

bond	radicals formed	bond dissociation enthalpy (kJ/mol)
C-O	[CH3] + [O]N1CC(C2CC2)CC1=O	239
N-O	C[O] + O=C1CC(C2CC2)C[N]1	251
C-H	CON1[CH]C(C2CC2)CC1=O + [H]	395
C-H	CON1CC(C2CC2)[CH]C1=O + [H]	397
C-H	CON1C[C](C2CC2)CC1=O + [H]	400
C-C	CON1C[CH]CC1=O + [CH]1CC1	410
C-H	[CH2]ON1CC(C2CC2)CC1=O + [H]	413
C-H	CON1CC([C]2CC2)CC1=O + [H]	447
C-H	CON1CC(C2[CH]C2)CC1=O + [H]	456

CON1CC(CO)CC1=O:

bond	radicals formed	bond dissociation enthalpy (kJ/mol)
C-O	[CH3] + [O]N1CC(CO)CC1=O	239
N-O	C[O] + O=C1CC(CO)C[N]1	250
C-C	CON1C[CH]CC1=O + [CH2]O	359
C-H	CON1[CH]C(CO)CC1=O + [H]	394
C-O	[CH2]C1CC(=O)N(OC)C1 + [OH]	396
C-H	CON1CC(CO)[CH]C1=O + [H]	398
C-H	CON1CC([CH]O)CC1=O + [H]	399
C-H	CON1C[C](CO)CC1=O + [H]	411
C-H	[CH2]ON1CC(CO)CC1=O + [H]	414
O-H	CON1CC(C[O])CC1=O + [H]	440

CON1CC(Cc2ccccc2)CC1=O:

bond	radicals formed	bond dissociation enthalpy (kJ/mol)
C-O	[CH3] + [O]N1CC(Cc2ccccc2)CC1=O	240
N-O	C[O] + O=C1CC(Cc2ccccc2)C[N]1	252
C-C	CON1C[CH]CC1=O + [CH2]c1ccccc1	323
C-H	CON1CC([CH]c2ccccc2)CC1=O + [H]	373
C-H	CON1[CH]C(Cc2ccccc2)CC1=O + [H]	394
C-H	CON1CC(Cc2ccccc2)[CH]C1=O + [H]	398
C-H	CON1C[C](Cc2ccccc2)CC1=O + [H]	408
C-H	[CH2]ON1CC(Cc2ccccc2)CC1=O + [H]	413
C-C	[CH2]C1CC(=O)N(OC)C1 + [c]1ccccc1	433
C-H	CON1CC(Cc2[c]cccc2)CC1=O + [H]	471
C-H	CON1CC(Cc2c[c]ccc2)CC1=O + [H]	471
C-H	CON1CC(Cc2cc[c]cc2)CC1=O + [H]	473

CON1CC(F)CC1=O:

bond	radicals formed	bond dissociation enthalpy (kJ/mol)
C-O	[CH3] + [O]N1CC(F)CC1=O	242
N-O	C[O] + O=C1CC(F)C[N]1	251
C-H	CON1[CH]C(F)CC1=O + [H]	389
C-H	CON1CC(F)[CH]C1=O + [H]	408
C-H	[CH2]ON1CC(F)CC1=O + [H]	415
C-H	CON1C[C](F)CC1=O + [H]	420
C-F	CON1C[CH]CC1=O + [F]	470